Geometry, calculated (isolated molecules, Å, at the energy minimum):

FC(F)[C@H]1CC[C@H]1C[C@H](c1ccccc1)C(F)(F)F, C14H15F5:

34
FC(F)[C@H]1CC[C@H]1C[C@H](c1ccccc1)C(F)(F)F
F 0.192 3.365 -1.722
C 0.582 -1.107 0.127
C 1.908 -2.507 1.093
H 1.200 1.475 -0.260
C -1.637 2.435 2.299
H 1.527 -2.705 2.091
H 1.078 -0.446 -1.861
H 2.745 -0.761 0.054
C -3.233 1.593 0.711
C 0.263 1.210 -0.755
H -0.065 -3.270 0.283
C 1.327 -3.120 -1.283
C -2.954 2.166 1.948
H -4.255 1.384 0.431
C 0.248 2.061 -2.008
H -1.410 2.879 3.258
H -0.645 -0.578 -1.564
H -2.433 0.845 -1.127
F 0.354 -3.075 -2.236
H 2.808 -3.098 0.934
F 1.714 -4.421 -1.179
F 1.361 1.867 -2.733
C 0.302 -0.280 -1.112
C -0.876 1.559 0.175
H 2.182 -2.553 -1.656
H -0.191 -0.920 0.874
C -0.606 2.135 1.414
F -0.790 1.786 -2.809
C -2.202 1.288 -0.168
H -3.757 2.398 2.633
C 0.790 -2.644 0.032
C 1.974 -0.994 0.791
H 2.079 -0.316 1.635
H 0.418 2.349 1.689

Rotational constants (GHz): 0.499, 0.234, 0.193

FC(F)[C@H]1CC[C@H]1C[C@@H](c1ccccc1)C(F)(F)F, C14H15F5:

34
FC(F)[C@H]1CC[C@H]1C[C@@H](c1ccccc1)C(F)(F)F
C 0.766 2.297 -0.905
H 1.728 1.976 -1.280
C -1.545 1.857 -0.424
H -0.729 5.034 0.427
C 0.615 3.594 -0.429
H 0.117 -3.561 0.383
H -1.502 -1.299 1.646
H -2.657 3.479 0.431
C -0.171 -0.013 -1.383
C -0.786 -3.020 0.666
H 0.386 -3.062 3.053
C -0.615 4.026 0.055
F -0.797 0.598 -3.578
H 2.068 -2.425 1.304
H 1.460 4.269 -0.438
H -2.390 1.180 -0.424
C -0.538 -1.767 1.450
F 1.314 0.406 -3.195
H 2.353 -0.985 2.294
H -1.130 -0.517 -1.260
C 0.896 -0.790 -0.603
C 0.384 -2.047 2.661
C 0.108 -0.084 -2.871
C -0.316 1.415 -0.908
F -1.474 -2.743 -0.480
F 0.076 -1.350 -3.307
H 0.426 0.146 1.264
C -1.697 3.154 0.057
H 0.178 -1.354 3.473
H 1.864 -0.300 -0.733
C 0.594 -0.861 0.880
C 1.588 -1.588 1.811
F -1.565 -3.871 1.388
H 0.992 -1.792 -1.024

Rotational constants (GHz): 0.477, 0.270, 0.215

FC(F)[C@H]1CC[C@@H]1C[C@H](c1ccccc1)C(F)(F)F, C14H15F5:

34
FC(F)[C@H]1CC[C@@H]1C[C@H](c1ccccc1)C(F)(F)F
H -3.270 -0.750 -2.618
F -2.168 2.375 2.615
C -0.486 -2.647 -2.287
H -0.237 -0.729 1.099
H 2.037 0.042 2.985
H 2.204 1.042 0.647
C -1.603 1.538 1.703
H -0.947 -0.159 3.666
C -1.384 -0.055 -1.873
C 0.377 -1.686 -1.774
H 1.097 -1.461 3.051
H 0.269 1.587 -0.828
C 1.910 1.090 -2.003
F 2.632 2.127 -1.553
F 1.368 1.465 -3.165
H 2.102 -0.641 0.164
C -0.209 1.192 2.118
H -2.472 -3.064 -2.990
H -2.254 0.670 1.595
F -1.606 2.207 0.511
H 1.399 -1.956 -1.550
C -0.064 -0.378 -1.563
C -2.250 -1.017 -2.382
H -0.129 -3.654 -2.452
H 0.401 2.097 2.090
C 0.508 0.002 1.427
C 1.511 0.263 0.324
H -1.735 0.955 -1.710
C 0.854 0.681 -0.995
C 1.056 -0.401 2.814
H 0.176 1.036 4.337
C -1.803 -2.316 -2.591
C -0.062 0.443 3.459
F 2.777 0.103 -2.271

Rotational constants (GHz): 0.441, 0.276, 0.231

FC(F)[C@H]1CC[C@H]1Cc1ccccc1Br, C12H13BrF2:

28
FC(F)[C@H]1CC[C@H]1Cc1ccccc1Br
H 0.694 -2.304 2.311
C -1.417 -0.922 0.540
Br 2.892 -0.814 -1.654
H -1.874 0.027 0.814
C 0.841 0.455 0.453
C -0.007 -1.500 2.089
F 1.281 -0.043 3.420
H 0.565 -1.624 0.021
H -1.338 2.865 -2.879
C 1.478 0.398 -2.017
C -1.449 -1.925 1.715
H 0.417 1.220 1.101
C -0.326 1.787 -1.328
C 0.032 -0.563 3.260
C 0.262 1.660 -3.655
H -0.948 2.191 -0.540
H -2.214 -1.775 2.474
C 1.282 0.772 -3.341
H -0.248 -1.049 4.195
C -0.544 2.170 -2.644
C 0.687 0.890 -0.977
F -0.813 0.497 3.090
H -1.820 -1.254 -0.414
H 1.895 0.351 0.709
H 1.923 0.370 -4.111
H 0.104 1.952 -4.683
C 0.122 -0.870 0.674
H -1.480 -2.958 1.377

Rotational constants (GHz): 0.666, 0.288, 0.234